**Bond dissociation enthalpy by substituent (computed, gas phase, 298.15 K, ±0.5 kcal/mol)**

| substituent | molecule | product | bond dissociation enthalpy (kcal/mol) |
| --- | --- | --- | --- |
| carbamoyl | NC(=O)c1cc(F)n[nH]1 | NC(=O)c1[c]c(F)n[nH]1 + [H] | 121.7 |
| tert-butyl | CC(C)(C)c1cc(F)n[nH]1 | CC(C)(C)c1[c]c(F)n[nH]1 + [H] | 121.7 |
| isopropyl | CC(C)c1cc(F)n[nH]1 | CC(C)c1[c]c(F)n[nH]1 + [H] | 121.9 |
| dimethylamino | CN(C)c1cc(F)n[nH]1 | CN(C)c1[c]c(F)n[nH]1 + [H] | 121.9 |
| cyclopropyl | Fc1cc(C2CC2)[nH]n1 | Fc1[c]c(C2CC2)[nH]n1 + [H] | 121.9 |
| aminomethyl | NCc1cc(F)n[nH]1 | NCc1[c]c(F)n[nH]1 + [H] | 122.0 |
| ethyl | CCc1cc(F)n[nH]1 | CCc1[c]c(F)n[nH]1 + [H] | 122.0 |
| benzyl | Fc1cc(Cc2ccccc2)[nH]n1 | Fc1[c]c(Cc2ccccc2)[nH]n1 + [H] | 122.0 |
| methyl | Cc1cc(F)n[nH]1 | Cc1[c]c(F)n[nH]1 + [H] | 122.1 |
| vinyl | C=Cc1cc(F)n[nH]1 | C=Cc1[c]c(F)n[nH]1 + [H] | 122.1 |
| phenyl | Fc1cc(-c2ccccc2)[nH]n1 | Fc1[c]c(-c2ccccc2)[nH]n1 + [H] | 122.1 |
| hydroxymethyl | OCc1cc(F)n[nH]1 | OCc1[c]c(F)n[nH]1 + [H] | 122.2 |
| acetyl | CC(=O)c1cc(F)n[nH]1 | CC(=O)c1[c]c(F)n[nH]1 + [H] | 122.2 |
| methylthio | CSc1cc(F)n[nH]1 | CSc1[c]c(F)n[nH]1 + [H] | 122.2 |
| amino | Nc1cc(F)n[nH]1 | Nc1[c]c(F)n[nH]1 + [H] | 122.3 |
| acetamido | CC(=O)Nc1cc(F)n[nH]1 | CC(=O)Nc1[c]c(F)n[nH]1 + [H] | 122.3 |
| H | Fc1cc[nH]n1 | Fc1[c]c[nH]n1 + [H] | 122.4 |
| methoxy | COc1cc(F)n[nH]1 | COc1[c]c(F)n[nH]1 + [H] | 122.5 |
| hydroxy | Oc1cc(F)n[nH]1 | Oc1[c]c(F)n[nH]1 + [H] | 122.6 |
| formyl | O=Cc1cc(F)n[nH]1 | O=Cc1[c]c(F)n[nH]1 + [H] | 122.6 |
| mercapto | Fc1cc(S)[nH]n1 | Fc1[c]c(S)[nH]n1 + [H] | 122.8 |
| ethynyl | C#Cc1cc(F)n[nH]1 | C#Cc1[c]c(F)n[nH]1 + [H] | 122.9 |
| methoxycarbonyl | COC(=O)c1cc(F)n[nH]1 | COC(=O)c1[c]c(F)n[nH]1 + [H] | 123.0 |
| acetoxy | CC(=O)Oc1cc(F)n[nH]1 | CC(=O)Oc1[c]c(F)n[nH]1 + [H] | 123.1 |
| carboxy | O=C(O)c1cc(F)n[nH]1 | O=C(O)c1[c]c(F)n[nH]1 + [H] | 123.2 |
| trifluoromethyl | Fc1cc(C(F)(F)F)[nH]n1 | Fc1[c]c(C(F)(F)F)[nH]n1 + [H] | 123.3 |
| bromo | Fc1cc(Br)[nH]n1 | Fc1[c]c(Br)[nH]n1 + [H] | 123.3 |
| methylsulfonyl | CS(=O)(=O)c1cc(F)n[nH]1 | CS(=O)(=O)c1[c]c(F)n[nH]1 + [H] | 123.3 |
| chloro | Fc1cc(Cl)[nH]n1 | Fc1[c]c(Cl)[nH]n1 + [H] | 123.4 |
| cyano | N#Cc1cc(F)n[nH]1 | N#Cc1[c]c(F)n[nH]1 + [H] | 123.5 |
| fluoro | Fc1cc(F)[nH]n1 | Fc1[c]c(F)[nH]n1 + [H] | 123.6 |
| nitro | O=[N+]([O-])c1cc(F)n[nH]1 | O=[N+]([O-])c1[c]c(F)n[nH]1 + [H] | 124.2 |

| substituent | molecule | product | bond dissociation enthalpy (kcal/mol) |
| --- | --- | --- | --- |
| H | C=CC[SiH3] | C=C[CH][SiH3] + [H] | 85.4 |
| 4-methylphenyl | C=CC[SiH2]c1ccc(C)cc1 | C=C[CH][SiH2]c1ccc(C)cc1 + [H] | 85.6 |
| hydroxymethyl | C=CC[SiH2]CO | C=C[CH][SiH2]CO + [H] | 86.0 |
| 4-nitrophenyl | C=CC[SiH2]c1ccc([N+](=O)[O-])cc1 | C=C[CH][SiH2]c1ccc([N+](=O)[O-])cc1 + [H] | 86.2 |
| 4-(trifluoromethyl)phenyl | C=CC[SiH2]c1ccc(C(F)(F)F)cc1 | C=C[CH][SiH2]c1ccc(C(F)(F)F)cc1 + [H] | 86.3 |
| methyl | C=CC[SiH2]C | C=C[CH][SiH2]C + [H] | 86.5 |
| methoxycarbonyl | C=CC[SiH2]C(=O)OC | C=C[CH][SiH2]C(=O)OC + [H] | 86.6 |
| allyl | C=CC[SiH2]CC=C | C=C[CH][SiH2]CC=C + [H] | 87.0 |
| mercapto | C=CC[SiH2]S | C=C[CH][SiH2]S + [H] | 87.3 |

| substituent | molecule | product | bond dissociation enthalpy (kcal/mol) |
| --- | --- | --- | --- |
| H | CC(O)c1ccco1 | C[CH]c1ccco1 + [OH] | 80.0 |
| methylthio | CSCC(O)c1ccco1 | CSC[CH]c1ccco1 + [OH] | 80.5 |
| 4-pyridyl | OC(Cc1ccncc1)c1ccco1 | [OH] + [CH](Cc1ccncc1)c1ccco1 | 80.9 |
| ethynyl | C#CCC(O)c1ccco1 | C#CC[CH]c1ccco1 + [OH] | 81.3 |
| methoxy | COCC(O)c1ccco1 | COC[CH]c1ccco1 + [OH] | 81.8 |
| carboxy | O=C(O)CC(O)c1ccco1 | O=C(O)C[CH]c1ccco1 + [OH] | 82.4 |